## Electron affinities of radicals, calculated (gas phase, 298.15 K, ±0.02 eV)

{"radical": "[O]CC1CCOC1", "anion": "[O-]CC1CCOC1", "electron_affinity_ev": 2.098}
{"radical": "N#C[CH]C1=NOCC1", "anion": "N#C[CH-]C1=NOCC1", "electron_affinity_ev": 2.175}